Computed electron affinities of radicals (gas phase, 298.15 K, ±1.8 kJ/mol):

radical               anion                electron affinity (kJ/mol)
CC1=CC([SiH3])=N[N]1  Cc1cc([SiH3])n[n-]1  294